## Calculated vibrations of CN1CCN[C@H]1CS[C@@]12CN[C@@H]1[C@H](C(F)F)C2, C11H19F2N3S (isolated molecules, harmonic)

Harmonic vibrations (cm^-1): 21, 33, 47, 58, 77, 99, 111, 131, 165, 204, 233, 240, 271, 292, 311, 330, 351, 382, 402, 411, 488, 559, 578, 598, 635, 667, 696, 704, 742, 805, 809, 843, 848, 854, 902, 935, 950, 964, 982, 997, 1003, 1012, 1024, 1057, 1063, 1075, 1095, 1112, 1121, 1128, 1150, 1156, 1173, 1186, 1190, 1195, 1202, 1217, 1240, 1253, 1262, 1273, 1286, 1299, 1308, 1316, 1338, 1346, 1365, 1378, 1379, 1384, 1390, 1448, 1449, 1461, 1479, 1490, 1502, 1510, 1513, 1513, 1535, 2912, 2956, 3009, 3036, 3048, 3060, 3065, 3068, 3073, 3091, 3115, 3118, 3122, 3123, 3130, 3137, 3145, 3479, 3561
Zero-point energy: 801 kJ/mol
Entropy at 298.15 K (vibrations below 60 cm^-1 counted as 60): 552.8 J/(mol K)
Rotational constants (GHz): 0.595, 0.325, 0.266